Enthalpies of isomers, computed (isolated molecules, 298.15 K, machine-learned potential, ±1 kJ/mol):

**C6H10F3NO2S**

isomer: ΔH relative to the lowest isomer listed (kJ/mol)
NS(=O)(=O)[C@@H]1CC[C@H](C(F)(F)F)C1: 2.4
NS(=O)(=O)[C@@H]1CC[C@@H](C(F)(F)F)C1: 0.0

**C9H7NO3**

O=C/C=C\c1cccc([N+](=O)[O-])c1: 16.4
O=C/C=C/c1cccc([N+](=O)[O-])c1: 0.0